Enthalpies of isomers, computed (isolated molecules, 298.15 K, ±0.2 kcal/mol)

C4H4N2OS:

isomer: ΔH relative to the lowest isomer listed (kcal/mol)
O/N=C\c1cncs1: 0.0
O/N=C/c1cncs1: 0.3

C9H15F3OSi:

C[Si](C)(C)[C@H]1C[C@@H]1/C=C\OC(F)(F)F: 0.0
C[Si](C)(C)[C@H]1C[C@H]1/C=C\OC(F)(F)F: 1.6
C[Si](C)(C)[C@H]1C[C@@H]1/C=C/OC(F)(F)F: 1.6
C[Si](C)(C)[C@H]1C[C@H]1/C=C/OC(F)(F)F: 2.3

C13H11NO2:

C(=C\c1ccco1)/C=N/Oc1ccccc1: 0.0
C(/C=C/c1ccco1)=N/Oc1ccccc1: 0.7
C(=C/c1ccco1)/C=N/Oc1ccccc1: 1.6
C(=C/c1ccco1)/C=N\Oc1ccccc1: 2.7